## Enthalpies of isomers, computed (isolated molecules, 298.15 K, from a machine-learned potential, ±1.1 kJ/mol)

### C17H22BrN3O2

isomer,enthalpy above the lowest of these (kJ/mol)
C=C[C@H](CC[C@@H]1CCO[C@@H]1C)c1c(NC)nc(Br)c(O)c1C#N,0.3
C=C[C@H](CC[C@@H]1CCO[C@H]1C)c1c(NC)nc(Br)c(O)c1C#N,0.0
C=C[C@H](CC[C@H]1CCO[C@@H]1C)c1c(NC)nc(Br)c(O)c1C#N,6.4
C=C[C@H](CC[C@H]1CCO[C@H]1C)c1c(NC)nc(Br)c(O)c1C#N,3.1

### C6H8O4S

isomer,enthalpy above the lowest of these (kJ/mol)
CS[C@H]1C[C@@H](C(=O)O)C(=O)O1,4.1
CS[C@H]1C[C@H](C(=O)O)C(=O)O1,0.0